# Enthalpies of homolysis, computed (gas phase, 298.15 K, ±2 kJ/mol)

## CS(=O)(=O)c1cccnc1S(C)(=O)=O

bond	radicals formed	enthalpy of homolysis (kJ/mol)
C-S	methyl radical, [CH3] + CS(=O)(=O)c1ncccc1[S](=O)=O	304
C-S	C[S](=O)=O + CS(=O)(=O)c1[c]cccn1	330
C-S	CS(=O)(=O)c1[c]nccc1 + C[S](=O)=O	301
C-S	CS(=O)(=O)c1cccnc1[S](=O)=O + methyl radical, [CH3]	303
C-H	[CH2]S(=O)(=O)c1cccnc1S(C)(=O)=O + hydrogen atom, [H]	435
C-H	CS(=O)(=O)c1[c]ccnc1S(C)(=O)=O + hydrogen atom, [H]	478
C-H	CS(=O)(=O)c1c[c]cnc1S(C)(=O)=O + hydrogen atom, [H]	477
C-H	CS(=O)(=O)c1cc[c]nc1S(C)(=O)=O + hydrogen atom, [H]	455
C-H	[CH2]S(=O)(=O)c1ncccc1S(C)(=O)=O + hydrogen atom, [H]	436

## CS(=O)(=O)c1ncccc1CO

bond	radicals formed	enthalpy of homolysis (kJ/mol)
C-S	methyl radical, [CH3] + O=[S](=O)c1ncccc1CO	314
C-S	C[S](=O)=O + OCc1[c]nccc1	329
C-C	CS(=O)(=O)c1[c]cccn1 + [CH2]O	438
C-O	[CH2]c1cccnc1S(C)(=O)=O + hydroxyl radical, [OH]	355
C-H	[CH2]S(=O)(=O)c1ncccc1CO + hydrogen atom, [H]	441
C-H	CS(=O)(=O)c1n[c]ccc1CO + hydrogen atom, [H]	456
C-H	CS(=O)(=O)c1nc[c]cc1CO + hydrogen atom, [H]	476
C-H	CS(=O)(=O)c1ncc[c]c1CO + hydrogen atom, [H]	472
C-H	CS(=O)(=O)c1ncccc1[CH]O + hydrogen atom, [H]	354
O-H	CS(=O)(=O)c1ncccc1C[O] + hydrogen atom, [H]	447

## CS(=O)(=O)c1ncccc1[N+](=O)[O-]

bond	radicals formed	enthalpy of homolysis (kJ/mol)
C-S	methyl radical, [CH3] + O=[N+]([O-])c1cccnc1[S](=O)=O	303
C-S	C[S](=O)=O + O=[N+]([O-])c1[c]nccc1	288
C-H	[CH2]S(=O)(=O)c1ncccc1[N+](=O)[O-] + hydrogen atom, [H]	437
C-H	CS(=O)(=O)c1n[c]ccc1[N+](=O)[O-] + hydrogen atom, [H]	457
C-H	CS(=O)(=O)c1nc[c]cc1[N+](=O)[O-] + hydrogen atom, [H]	479
C-H	CS(=O)(=O)c1ncc[c]c1[N+](=O)[O-] + hydrogen atom, [H]	482
C-N	CS(=O)(=O)c1[c]cccn1 + O=[N+][O-]	270

## 2-methylsulfinylpyridine, CS(=O)c1ccccn1

bond	radicals formed	enthalpy of homolysis (kJ/mol)
C-S	methyl radical, [CH3] + O=[S]c1ccccn1	219
C-S	C[S]=O + [c]1ccccn1	260
C-H	[CH2]S(=O)c1ccccn1 + hydrogen atom, [H]	427
C-H	CS(=O)c1[c]cccn1 + hydrogen atom, [H]	487
C-H	CS(=O)c1c[c]ccn1 + hydrogen atom, [H]	469
C-H	CS(=O)c1cc[c]cn1 + hydrogen atom, [H]	477
C-H	CS(=O)c1ccc[c]n1 + hydrogen atom, [H]	454